Isomers of C9H14ClFO, calculated (gas phase, 298.15 K, from a machine-learned potential, ±0.9 kJ/mol)

isomer                                    ΔH relative to the lowest isomer listed (kJ/mol)
C=C[C@@H]1C[C@@H](Cl)[C@H](F)[C@@H]1CCO   0
C=C[C@@H]1C[C@@H](Cl)[C@@H](F)[C@H]1CCO   1
C=C[C@@H]1C[C@H](Cl)[C@@H](F)[C@@H]1CCO   7
C=C[C@@H]1C[C@@H](Cl)[C@@H](F)[C@@H]1CCO  8